Calculated deprotonation enthalpies (isolated molecules, 298.15 K, machine-learned potential, ±0.5 kcal/mol):

C=CC(C)CCN:

ion formed	atom	deprotonation enthalpy (kcal/mol)
C=CC(C)CC[NH-]	N	393.4

C=CC(C)COC(C)=O:

ion formed	atom	deprotonation enthalpy (kcal/mol)
C=CC(C)COC([CH2-])=O	C	369.6

C=CC(C)CS(C)(=O)=O:

ion formed	atom	deprotonation enthalpy (kcal/mol)
C=CC(C)[CH-]S(C)(=O)=O	C	365.3
C=CC(C)CS([CH2-])(=O)=O	C	365.5